# Computed vibrations of c1cc(CCC[C@H]2CO2)c2nccnc2c1, C13H14N2O (isolated molecules, harmonic)

Vibrational wavenumbers, cm⁻¹: 30, 59, 71, 92, 115, 153, 184, 244, 255, 323, 370, 398, 442, 458, 474, 482, 513, 540, 569, 598, 673, 692, 770, 786, 806, 830, 853, 866, 881, 885, 904, 942, 956, 965, 987, 1002, 1019, 1033, 1065, 1081, 1099, 1108, 1129, 1159, 1164, 1175, 1200, 1226, 1235, 1252, 1285, 1292, 1308, 1323, 1349, 1381, 1386, 1390, 1420, 1442, 1458, 1477, 1488, 1498, 1510, 1532, 1534, 1605, 1624, 1652, 3030, 3033, 3061, 3080, 3089, 3111, 3113, 3119, 3161, 3178, 3185, 3198, 3206, 3210
Zero-point energy: 155.6 kcal/mol
Entropy at 298.15 K (vibrations below 60 cm^-1 counted as 60): 481.4 J/(mol K)
Rotational constants (GHz): 1.137, 0.330, 0.277